Tautomeric equilibria, calculated (isolated molecules, 298.15 K, from a machine-learned potential, ±2 kJ/mol)

tautomer A                 tautomer B              ΔH (A to B) (kJ/mol)  ΔG (A to B) (kJ/mol)  B at equilibrium (%)
C=C1C=C(C(=O)O)N=C(C=O)N1  Cc1cc(C(=O)O)nc(C=O)n1  -53.3                 -57.5                 >99
C=C1C=C(C(=O)O)NC(C=O)=N1  Cc1cc(C(=O)O)nc(C=O)n1  -54.9                 -57.3                 >99